Calculated positions (Å) and forces (eV/Å, ±0.009), distorted molecules. Atoms in the order of the SMILES, hydrogens last

C=C(C#CC)/C=C\c1ccc(OC)cc1:

Energy above the relaxed shape: 8.211 eV

29
positions, forces
C -3.440 -2.423 -0.905 -2.650 -2.325 -4.673
C -2.556 -1.481 -0.538 0.654 -4.479 -0.698
C -1.266 -1.904 -0.281 -12.716 4.283 -3.247
C -0.246 -2.243 -0.093 19.536 -5.525 4.718
C 1.393 -2.482 0.315 -3.565 -0.169 -1.297
C -3.001 -0.413 0.111 -7.117 4.813 3.310
C -2.464 0.675 0.696 -0.347 3.073 -1.732
C -1.116 1.223 0.378 2.665 -2.029 4.349
C -0.270 0.788 -0.750 -4.794 2.512 5.849
C 0.970 1.150 -0.664 6.131 0.429 -5.477
C 1.721 1.651 0.446 -4.493 -1.347 -1.675
O 2.934 1.989 0.455 4.563 1.003 0.034
C 3.604 1.849 -0.687 4.200 -0.732 -6.288
C 1.080 1.879 1.580 -8.308 -2.905 -3.365
C -0.374 1.616 1.618 -0.093 0.573 -0.913
H -3.146 -3.460 -1.480 -0.433 2.739 1.875
H -4.526 -2.062 -1.240 2.225 -0.915 1.366
H 1.573 -2.917 1.329 -0.606 1.059 -0.652
H 1.696 -3.294 -0.360 0.236 0.653 -0.095
H 1.839 -1.490 0.078 -0.024 -1.019 0.453
H -4.276 -0.520 0.293 3.679 0.625 -0.485
H -3.143 1.550 1.038 0.830 -2.098 0.025
H -0.924 0.528 -1.465 -0.879 -1.301 -3.486
H 1.432 1.097 -1.855 -0.355 0.068 3.786
H 4.669 2.069 -0.699 0.094 1.655 1.602
H 3.308 2.395 -1.683 -0.465 -0.623 2.248
H 3.988 0.852 -1.119 -2.328 -0.151 1.049
H 1.381 2.204 2.411 3.391 2.534 6.117
H -0.904 1.786 2.674 0.969 -0.402 -2.696

Bond to hydrogen, length, relaxed length, force on H away from its neighbour:
C1–H16 1.222 1.079 -3.312
C1–H17 1.192 1.081 -2.687
C5–H18 1.118 1.090 -1.101
C5–H19 1.099 1.088 -0.359
C5–H20 1.113 1.090 -1.014
C6–H21 1.292 1.083 -3.750
C7–H22 1.159 1.085 -2.063
C9–H23 1.003 1.081 3.395
C10–H24 1.279 1.079 -3.658
C13–H25 1.088 1.085 0.409
C13–H26 1.174 1.091 -2.080
C13–H27 1.152 1.092 -1.038
C14–H28 0.942 1.079 7.356
C15–H29 1.194 1.082 -2.872

N#C[C@H](O)CN:

Energy above the relaxed shape: 1.746 eV

12
positions, forces
N 2.008 1.438 -1.208 23.856 8.754 -3.663
C 1.063 1.092 -1.063 -26.340 -9.812 4.126
C -0.414 0.483 -0.776 1.696 0.864 -0.119
O -1.194 1.372 -0.028 0.365 -0.192 -0.302
C -0.253 -0.845 -0.037 0.209 0.248 -0.079
N 0.263 -0.549 1.295 -0.031 -0.007 0.013
H -0.907 0.326 -1.734 0.230 0.153 -0.011
H -0.910 1.242 0.887 0.012 -0.016 0.041
H 0.370 -1.524 -0.624 -0.001 -0.003 -0.003
H -1.245 -1.280 0.065 -0.018 0.022 -0.015
H 1.263 -0.398 1.270 0.014 0.000 -0.005
H 0.084 -1.308 1.934 0.005 -0.010 0.018

Bond to hydrogen, length, relaxed length, force on H away from its neighbour:
C3–H7 1.089 1.089 -0.117
O4–H8 0.967 0.967 0.044
C5–H9 1.093 1.093 0.003
C5–H10 1.088 1.088 0.006
N6–H11 1.012 1.012 0.014
N6–H12 1.008 1.008 0.018